Calculated geometry and vibrations (isolated molecules, Å, at the energy minimum):

CC(=O)N[C@H]1C[C@H](NO)C[C@@H]2NCC[C@H]2CN1, C11H22N4O2:

39
CC(=O)N[C@H]1C[C@H](NO)C[C@@H]2NCC[C@H]2CN1 C11H22N4O2
H 0.2811 -3.0585 -1.8035
H 3.8553 1.2676 -2.8536
H 0.0708 -0.5550 2.0302
C 0.2340 0.9433 -1.2192
N 0.2963 1.2649 0.2019
H -3.7696 -0.0230 1.9640
H 2.7376 -2.6109 -2.0345
C 2.1960 2.2646 -1.8582
C 0.4695 -1.4979 -0.5210
O 1.6817 3.2984 -1.4542
H 1.3196 -1.0117 -0.0430
H -2.2264 -2.2932 2.3531
H -0.7746 1.9204 1.8214
C -2.2462 -0.5603 3.4008
H -0.4242 1.6418 -1.7533
C -1.7577 0.1548 1.1379
H -1.5245 -0.0106 4.0086
N -1.5368 -1.6545 2.7391
H -1.6472 2.1437 0.3085
H 0.7991 2.1430 0.2619
H -1.2998 -0.5650 -1.3725
H 0.0643 -2.8499 1.0827
H 2.0340 0.2278 -2.0715
H 3.6058 2.9759 -3.2717
H 4.2927 2.5530 -1.7100
C -0.2188 -0.4924 -1.4612
H 0.0244 -0.7345 -2.4971
H -1.3573 -2.4434 0.1203
H -2.8960 1.3750 2.5757
O 1.9338 -2.1255 -2.2313
C -0.8411 -1.0002 1.6232
N 1.5632 1.0708 -1.7840
N 1.0215 -2.6519 -1.2367
C 3.5752 2.2451 -2.4675
H -2.2887 -0.1598 0.2402
C -0.4469 -2.0310 0.5748
H -3.0188 -0.9436 4.0639
C -2.7873 0.3317 2.2761
C -0.9940 1.4512 0.8596

Harmonic vibrations (cm^-1): 40, 55, 65, 80, 94, 105, 129, 152, 190, 197, 230, 260, 271, 305, 316, 335, 348, 360, 398, 438, 460, 511, 520, 561, 575, 616, 630, 651, 652, 693, 780, 839, 858, 866, 877, 902, 920, 947, 956, 964, 976, 998, 1008, 1029, 1034, 1056, 1062, 1070, 1093, 1106, 1132, 1139, 1147, 1157, 1164, 1188, 1214, 1229, 1250, 1271, 1287, 1299, 1300, 1310, 1317, 1330, 1334, 1345, 1357, 1366, 1370, 1387, 1393, 1405, 1412, 1413, 1417, 1468, 1481, 1483, 1493, 1495, 1497, 1500, 1506, 1512, 1531, 1570, 1731, 2955, 2974, 2987, 3037, 3042, 3044, 3052, 3058, 3061, 3072, 3079, 3089, 3094, 3116, 3126, 3142, 3149, 3448, 3467, 3510, 3598, 3838
Zero-point energy: 218.3 kcal/mol
Entropy at 298.15 K (vibrations below 60 cm^-1 counted as 60): 547.6 J/(mol K)
Rotational constants (GHz): 0.696, 0.309, 0.230

CC(=O)N[C@H]1C[C@](O)(F)SCN1, C6H11FN2O2S:

23
CC(=O)N[C@H]1C[C@](O)(F)SCN1 C6H11FN2O2S
H 2.4009 0.2859 -2.1800
C -0.7170 -1.5592 0.9139
H 0.1567 1.6274 0.9184
S -0.6667 0.4524 2.8345
O 1.3875 -0.8024 1.6649
N -1.6397 0.6315 0.3337
H -1.8963 1.2209 -0.4495
H 1.8351 -0.3109 2.3618
H -1.6757 -1.8880 1.3052
C -0.8451 1.3745 1.2814
O -0.8177 0.8553 -2.5343
H 1.7147 1.8319 -2.7225
H -0.1800 -2.4196 0.5133
F 0.0932 -1.9631 3.0820
C 0.0831 -1.0180 2.0778
C 0.2360 0.4636 -2.0533
C -0.9720 -0.5423 -0.1940
C 1.5671 0.7544 -2.6977
H 1.5351 0.4007 -3.7253
H -1.3599 2.2941 1.5483
H -1.6563 -0.9793 -0.9183
H 1.1471 -0.4492 -0.4536
N 0.2698 -0.2605 -0.9067

Harmonic vibrations (cm^-1): 39, 63, 88, 107, 137, 212, 259, 270, 290, 333, 381, 404, 422, 462, 481, 508, 511, 552, 626, 657, 671, 700, 729, 844, 884, 916, 973, 990, 1003, 1033, 1044, 1062, 1087, 1114, 1165, 1197, 1240, 1271, 1293, 1295, 1350, 1371, 1406, 1415, 1422, 1472, 1479, 1483, 1490, 1499, 1548, 1732, 3002, 3058, 3072, 3102, 3123, 3143, 3147, 3149, 3522, 3634, 3794
Zero-point energy: 115.4 kcal/mol
Entropy at 298.15 K (vibrations below 60 cm^-1 counted as 60): 455.3 J/(mol K)
Rotational constants (GHz): 1.545, 0.532, 0.479

CC(=O)N[C@H]1C[C@](O)(/N=N/c2cnoc2)[C@]2(C=O)NCS[C@@H]12, C12H15N5O4S:

37
CC(=O)N[C@H]1C[C@](O)(/N=N/c2cnoc2)[C@]2(C=O)NCS[C@@H]12 C12H15N5O4S
C -2.2117 -1.8668 -2.8214
S 2.9735 0.5568 -0.2738
C 0.7873 -0.4000 1.4953
H -0.1002 2.2706 1.2112
H 2.1736 0.7609 5.4595
H 1.0751 -1.3946 1.8316
C -3.2827 -1.9980 -3.7433
C 0.9170 0.3740 3.7951
H 2.3754 -0.2286 -2.4534
H -4.1373 -1.3563 -3.8761
H 2.8284 1.4872 -2.5240
C 1.5507 1.3297 4.7729
N 1.2282 0.5677 2.4819
C 0.3793 0.9040 -0.5251
N -3.1480 -3.0569 -4.4928
C -1.4207 -2.9428 -3.0886
O 0.6087 3.2893 -0.3633
O -2.0604 1.0715 -0.2571
C 0.2954 2.2643 0.1889
O 0.1539 -0.5112 4.1391
H 0.7621 1.8024 5.3531
H -2.5623 0.8365 -1.0530
H 2.1518 2.0962 4.2894
C -0.7469 -0.3481 1.2211
H 0.7620 2.0979 -2.0722
H -1.2375 0.3163 1.9276
H 1.9956 1.1752 2.2457
C 1.3427 -0.0949 0.1172
H -1.2008 -1.3307 1.3268
H 1.2285 -1.0151 -0.4593
C -0.9737 0.2046 -0.2141
O -1.9555 -3.6601 -4.0743
H -0.4937 -3.2954 -2.6752
N -1.0887 -0.9282 -1.1439
N 0.8426 1.1052 -1.8795
N -2.0755 -0.8238 -1.8938
C 2.2637 0.7409 -1.9721

Harmonic vibrations (cm^-1): 25, 27, 29, 42, 55, 71, 80, 102, 107, 129, 143, 178, 192, 196, 228, 269, 286, 305, 324, 348, 362, 393, 404, 443, 459, 471, 480, 523, 530, 578, 599, 619, 627, 646, 659, 674, 705, 716, 781, 815, 840, 859, 863, 866, 895, 904, 913, 935, 950, 968, 990, 1003, 1013, 1036, 1047, 1058, 1060, 1071, 1091, 1140, 1143, 1156, 1195, 1207, 1234, 1248, 1259, 1270, 1289, 1305, 1311, 1314, 1333, 1365, 1400, 1409, 1412, 1416, 1422, 1477, 1481, 1488, 1492, 1499, 1525, 1531, 1571, 1620, 1747, 1770, 3033, 3054, 3059, 3066, 3083, 3094, 3141, 3145, 3149, 3150, 3259, 3289, 3498, 3608, 3666
Zero-point energy: 177.7 kcal/mol
Entropy at 298.15 K (vibrations below 60 cm^-1 counted as 60): 629.2 J/(mol K)
Rotational constants (GHz): 0.450, 0.152, 0.138

CC(=O)N[C@H]1C[C@@](O)(/N=N/c2cnoc2)[C@@]2(C=O)NCS[C@H]12, C12H15N5O4S:

37
CC(=O)N[C@H]1C[C@@](O)(/N=N/c2cnoc2)[C@@]2(C=O)NCS[C@H]12 C12H15N5O4S
H -0.3470 -1.9948 1.6724
N 1.5320 -0.0215 -0.1855
H -0.5946 4.1461 0.7067
H -3.7228 -2.0907 -2.5269
C 4.8627 0.2614 -1.2226
O -0.3635 1.8174 3.5563
C 0.7894 -0.2559 1.0621
C -0.5218 3.1333 0.3205
H -2.6559 -0.4962 -1.3086
C -0.5317 0.9208 2.7700
N 4.1292 0.7136 -3.2748
H -4.8847 -2.7125 -1.3421
H -2.2775 -0.6950 1.4416
O 1.6014 -0.5905 2.1401
O 5.2602 0.5401 -2.4630
H -0.7149 0.8123 -0.6801
C -1.6483 -0.6160 0.5543
C -3.8463 -2.7452 -1.6669
H -3.6163 -3.7683 -1.9499
H -0.9976 -0.0240 3.0845
H -0.2589 3.1661 -0.7352
H 0.6032 2.7791 1.9749
H 5.6302 0.1037 -0.4861
N -2.3864 -1.1302 -0.5774
N 2.7636 -0.0178 -0.0061
N 0.4682 2.3461 1.0672
C -0.2924 -1.3406 0.8069
O -2.7844 -3.0875 0.4543
H 2.1062 0.6155 -2.8968
S -2.1708 2.3032 0.4298
H -0.0264 -1.9472 -0.0563
C 3.5064 0.2369 -1.1620
H 2.5064 -0.3607 1.8797
C -1.1869 0.8020 0.3081
C -0.0611 1.0233 1.3109
C -2.9698 -2.3580 -0.5039
C 3.1010 0.5317 -2.4962

Harmonic vibrations (cm^-1): 21, 33, 42, 43, 50, 66, 81, 107, 110, 128, 138, 181, 191, 205, 249, 252, 276, 297, 324, 335, 354, 363, 389, 403, 435, 460, 482, 506, 525, 544, 597, 619, 635, 637, 658, 679, 683, 706, 786, 821, 836, 857, 864, 867, 904, 908, 914, 931, 951, 973, 983, 1008, 1021, 1030, 1038, 1060, 1063, 1090, 1121, 1150, 1157, 1168, 1186, 1196, 1213, 1253, 1259, 1274, 1293, 1305, 1306, 1311, 1325, 1367, 1397, 1404, 1418, 1430, 1434, 1478, 1480, 1494, 1495, 1497, 1520, 1539, 1570, 1637, 1747, 1777, 2995, 3019, 3058, 3064, 3068, 3088, 3138, 3142, 3152, 3157, 3271, 3280, 3493, 3640, 3676
Zero-point energy: 177.5 kcal/mol
Entropy at 298.15 K (vibrations below 60 cm^-1 counted as 60): 632.3 J/(mol K)
Rotational constants (GHz): 0.330, 0.174, 0.145